## Interaction energies, calculated (gas phase, molecules kept rigid in the shapes that they have in contact, zero with the same shapes far apart, machine-learned potential, ±0.4 kJ/mol)

### CNC and C#C, N···H

| distance (Å) | interaction energy (kJ/mol) |
| --- | --- |
| 1.77 | -7.1 |
| 1.97 | -17.1 |
| 2.17 | -19.4 |
| 2.37 | -18.3 |
| 2.57 | -15.9 |
| 2.87 | -12.1 |
| 3.17 | -8.9 |
| 3.67 | -5.3 |
| 4.17 | -3.2 |
| 5.17 | -1.4 |
| 6.17 | -0.7 |
| 8.17 | -0.2 |

### CCO and F, O···H

| distance (Å) | interaction energy (kJ/mol) |
| --- | --- |
| 1.26 | -4.5 |
| 1.46 | -38.2 |
| 1.66 | -44.9 |
| 1.86 | -41.6 |
| 2.06 | -35.3 |
| 2.36 | -25.8 |
| 2.66 | -18.4 |
| 3.16 | -10.7 |
| 3.66 | -6.6 |
| 4.66 | -2.9 |
| 5.66 | -1.5 |
| 7.66 | -0.6 |